**Enthalpies of isomers (calculated, isolated molecules, 298.15 K)**

**C10H14FN4O3P (±0.3 kcal/mol)**

isomer                                 enthalpy above the lowest of these (kcal/mol)
COC(=O)[C@@](N/C=N/O)(c1nnccc1F)P(C)C  3.6
COC(=O)[C@@](N/C=N\O)(c1nnccc1F)P(C)C  0.0

**C14H21N (±0.7 kcal/mol)**

isomer                    enthalpy above the lowest of these (kcal/mol)
CC(C)CN(C)/C=C/Cc1ccccc1  12.4
CC(C)(C)C/C=N/CCc1ccccc1  0.1
CC(C)(C)C/N=C/CCc1ccccc1  0.0

**C10H16O (±0.2 kcal/mol)**

isomer                      enthalpy above the lowest of these (kcal/mol)
C#CC[C@@H]1CC[C@@H](COC)C1  0.0
C#CC[C@@H]1CC[C@H](COC)C1   0.0

**C6H9BO4 (±0.5 kcal/mol)**

isomer                   enthalpy above the lowest of these (kcal/mol)
COC(=O)C=C=CCB(O)O       11.0
C=CCOC(=O)/C=C\B(O)O     1.8
O=C(O)/C(=C\B(O)O)C1CC1  0.0

**C9H20O2SSi (±0.2 kcal/mol)**

isomer                                  enthalpy above the lowest of these (kcal/mol)
C[Si](C)(C)[C@@H]1CCC[C@@H]1S(C)(=O)=O  2.7
C[Si](C)(C)[C@@H]1CCC[C@H]1S(C)(=O)=O   0.0

**C17H31NO (±0.8 kcal/mol)**

isomer                                           enthalpy above the lowest of these (kcal/mol)
C1CCC[C@@H]2OC[C@H](CCC3CCNCC3)[C@H]2CC1         26.0
CC(=O)NC[C@@H](C)[C@@H]1CC[C@H]2CCCCCC[C@@H]2C1  0.0